**Fish of single atoms of Al and O, Al4O11, calculated**

Start (Å):
Al 4.96 0.02 -0.09
O 3.50 0.83 0.03
O 1.97 1.57 -0.06
O 0.33 2.33 0.13
O -1.01 1.49 0.13
O -2.47 0.28 0.06
O -3.62 -0.77 0.10
O -4.90 -1.69 0.00
O -4.82 -0.03 -0.08
O -4.98 1.77 -0.03
O -3.69 0.88 -0.03
Al -1.01 -1.47 -0.06
Al 0.20 -2.27 0.01
O 1.78 -1.53 -0.04
Al 3.41 -0.75 0.05

Relaxed: Al4O8, O2 and O
Energy released: 1145 kcal/mol, ±2%

Relaxed positions (Å):
Al (5.45, 1.70, -1.62); O (3.98, 1.06, -1.07); O (1.85, 1.28, 0.96); O (0.66, 0.56, 1.36); O (1.04, -0.75, 1.96); O (-1.03, -1.92, 0.12); O (-3.98, -1.80, 0.50); O (-3.83, -1.73, -0.86); O (-5.20, 1.33, -0.58); O (-6.96, 3.77, -0.01); O (-4.44, 1.39, 0.35); Al (-2.48, -2.74, -0.07); Al (0.42, -1.13, 0.36); O (1.58, -0.83, -0.85); Al (2.57, 0.46, -0.42)

Heated to 2200 K, 1.5 ps at each temperature: Al4O6, 2 O2 and O

**Heart of single atoms of C, H and S, C6H6S7**

Start (Å):
S (-0.08, 1.50, 0.08); C (1.86, 3.55, 0.02); S (3.44, 3.39, 0.03); H (4.52, 2.56, 0.12); C (4.86, 1.19, -0.05); S (4.54, -0.11, 0.10); H (3.44, -1.44, -0.01); C (2.31, -2.49, 0.05); S (1.27, -3.41, 0.03); H (0.21, -4.47, 0.12); C (-1.29, -3.48, -0.02); S (-2.43, -2.42, 0.02); H (-3.52, -1.40, 0.12); C (-4.53, -0.29, 0.02); S (-4.90, 1.26, -0.04); H (-4.53, 2.57, -0.00); C (-3.32, 3.57, 0.02); S (-1.96, 3.67, -0.07); H (-0.72, 2.88, -0.02)

Relaxed: C2H2S3, C2H2S2 and 2 CHS
Energy released: 22.8 eV, ±2%

Relaxed positions (Å):
S (-0.07, 1.38, -0.26); C (0.28, 3.03, -0.54); S (1.76, 3.68, -0.59); H (3.62, 1.66, -0.27); C (4.30, 0.81, -0.14); S (4.29, -0.41, 0.84); H (0.96, -0.67, 2.01); C (0.28, -1.25, 1.37); S (1.27, -2.30, 0.58); H (0.65, -4.16, -0.81); C (0.17, -3.23, -0.49); S (-1.29, -2.79, -0.97); H (-2.04, -0.85, 1.29); C (-3.10, -0.71, 1.10); S (-3.95, 0.30, 0.26); H (-2.83, 2.67, -0.81); C (-2.60, 3.73, -0.93); S (-1.10, 4.26, -0.84); H (-1.41, 1.47, -0.28)

Heated to 2200 K, 1.5 ps at each temperature: CS2 (carbon disulfide), 5 CHS and H

**Pair of linked rings of single atoms of Cl and Na, Na12Cl12**

Start (Å):
Cl 4.74 0.04 0.01
Na 3.80 2.30 0.02
Cl 2.23 3.87 -0.02
Na 0.04 4.58 -0.03
Cl -2.39 4.22 0.03
Na -3.96 2.11 -0.03
Cl -4.48 0.02 -0.16
Na -4.06 -2.20 -0.03
Cl -2.43 -4.03 0.05
Na -0.02 -4.60 0.02
Cl 2.20 -3.86 -0.12
Na 4.02 -2.18 0.06
Cl 9.57 -0.03 0.04
Na 8.76 0.05 2.26
Cl 7.06 -0.02 3.88
Na 4.74 0.09 4.49
Cl 2.35 0.02 4.19
Na 0.80 -0.03 2.44
Cl 0.24 0.06 0.03
Na 0.81 -0.16 -2.15
Cl 2.35 -0.03 -4.16
Na 4.82 -0.02 -4.42
Cl 7.06 -0.02 -3.89
Na 8.56 0.02 -2.14

Relaxed: Na12Cl12
Energy released: 122 kcal/mol, ±2%

Relaxed positions (Å):
Cl (5.45, -0.14, 0.29); Na (3.27, 1.35, 1.04); Cl (1.22, 2.75, 1.70); Na (0.32, 2.37, -0.76); Cl (-1.02, 1.75, -2.97); Na (-3.08, 1.02, -1.57); Cl (-4.89, 0.22, -0.01); Na (-3.25, -0.74, 1.64); Cl (-1.34, -1.61, 3.18); Na (0.09, -2.33, 1.06); Cl (1.12, -2.77, -1.33); Na (3.23, -1.52, -0.54); Cl (9.73, 0.32, -0.57); Na (8.17, -0.54, 1.23); Cl (7.33, -1.59, 3.39); Na (4.93, -1.45, 2.78); Cl (2.40, -1.05, 2.04); Na (0.14, 0.52, 2.62); Cl (-1.01, 0.07, 0.11); Na (0.28, -0.47, -2.33); Cl (2.57, 0.93, -1.57); Na (5.19, 1.08, -2.16); Cl (6.86, 1.21, -4.00); Na (9.09, 0.81, -2.92)

Heated to 2200 K, 1.5 ps at each temperature: Na11Cl11 and NaCl

**Wheel of single atoms of F and Li, Li13F13**

Start (Å):
Li 5.44 1.93 0.05
F 4.39 3.69 0.06
Li 2.95 5.10 -0.09
F 0.97 5.60 0.02
Li -0.97 5.64 -0.06
F -2.94 5.10 -0.05
Li -4.36 3.71 -0.01
F -5.32 1.94 0.00
Li -5.95 0.07 0.10
F -5.39 -1.90 -0.03
Li -4.35 -3.75 -0.02
F -2.78 -5.05 -0.03
Li -1.01 -5.64 0.04
F 0.98 -5.62 0.04
Li 2.87 -5.19 0.01
F 4.48 -3.72 0.08
Li 5.35 -1.89 0.02
F -4.02 -0.02 0.06
Li -1.96 0.12 0.08
F 0.01 -0.04 0.00
Li 1.86 -0.09 0.02
F 3.93 0.03 0.01
Li -0.04 -3.94 0.11
F -0.03 -1.99 -0.03
Li 0.09 2.02 0.06
F -0.03 3.87 -0.06

Relaxed: Li13F13
Energy released: 419 kcal/mol, ±2%

Relaxed positions (Å):
Li 2.64 1.34 0.30
F 1.95 2.91 0.03
Li 1.00 4.45 -0.09
F 0.16 5.70 0.73
Li -1.40 5.03 0.35
F -2.88 4.10 0.33
Li -2.12 2.86 -0.57
F -1.62 1.09 -0.40
Li -3.05 0.01 0.00
F -4.40 -0.97 -0.41
Li -3.54 -2.39 -0.00
F -2.66 -3.97 -0.14
Li -1.62 -5.30 0.08
F -0.06 -4.61 0.31
Li 1.36 -3.60 -0.02
F 2.92 -2.79 0.25
Li 4.25 -1.74 0.49
F -1.97 -1.45 0.54
Li -0.57 -0.44 -0.08
F 1.03 0.43 0.08
Li 1.97 -1.12 -0.10
F 3.61 -0.17 0.24
Li -1.08 -2.97 0.11
F 0.43 -2.08 -0.46
Li 0.31 2.07 -0.36
F -0.49 3.58 -0.82